Calculated positions (Å), relaxed molecules. Atoms in the order of the SMILES, hydrogens last

**C[S@](=O)/C=C/C=C\C=C/c1ccccc1**

| atom | x (Å) | y (Å) | z (Å) |
| --- | --- | --- | --- |
| C1 | 1.930 | -1.120 | 5.613 |
| S2 | 1.415 | -2.359 | 4.413 |
| O3 | 2.543 | -2.531 | 3.470 |
| C4 | 0.204 | -1.349 | 3.607 |
| C5 | 0.368 | -1.037 | 2.315 |
| C6 | -0.587 | -0.258 | 1.556 |
| C7 | -0.434 | 0.130 | 0.270 |
| C8 | 0.738 | -0.114 | -0.546 |
| C9 | 0.854 | 0.161 | -1.861 |
| C10 | -0.192 | 0.654 | -2.766 |
| C11 | 0.146 | 1.592 | -3.749 |
| C12 | -0.814 | 2.088 | -4.622 |
| C13 | -2.128 | 1.637 | -4.542 |
| C14 | -2.471 | 0.684 | -3.590 |
| C15 | -1.512 | 0.194 | -2.712 |
| H16 | 1.084 | -0.848 | 6.241 |
| H17 | 2.310 | -0.259 | 5.067 |
| H18 | 2.715 | -1.573 | 6.214 |
| H19 | -0.665 | -1.074 | 4.193 |
| H20 | 1.272 | -1.400 | 1.839 |
| H21 | -1.493 | 0.034 | 2.073 |
| H22 | -1.232 | 0.706 | -0.178 |
| H23 | 1.619 | -0.500 | -0.048 |
| H24 | 1.832 | 0.027 | -2.311 |
| H25 | 1.169 | 1.940 | -3.817 |
| H26 | -0.536 | 2.820 | -5.366 |
| H27 | -2.875 | 2.018 | -5.225 |
| H28 | -3.485 | 0.311 | -3.539 |
| H29 | -1.777 | -0.574 | -1.998 |

Bonds of each atom but hydrogen, with their lengths:
C1: S2 1.800, H16 1.088, H17 1.088, H18 1.087
S2: C1 1.800, O3 1.480, C4 1.771
O3: S2 1.480
C4: S2 1.771, C5 1.339, H19 1.084
C5: C4 1.339, C6 1.447, H20 1.084
C6: C5 1.447, C7 1.352, H21 1.083
C7: C6 1.352, C8 1.449, H22 1.081
C8: C7 1.449, C9 1.348, H23 1.083
C9: C8 1.348, C10 1.468, H24 1.085
C10: C9 1.468, C11 1.400, C15 1.399
C11: C10 1.400, C12 1.389, H25 1.083
C12: C11 1.389, C13 1.392, H26 1.080
C13: C12 1.392, C14 1.390, H27 1.082
C14: C13 1.390, C15 1.389, H28 1.082
C15: C10 1.399, C14 1.389, H29 1.082

**CC(C)(C)[C@H]1N[C@H]1c1ccc(C#N)cc1**

| atom | x (Å) | y (Å) | z (Å) |
| --- | --- | --- | --- |
| C1 | -1.078 | -1.397 | -0.166 |
| C2 | 0.360 | -1.908 | -0.216 |
| C3 | 0.382 | -3.239 | -0.969 |
| C4 | 0.885 | -2.110 | 1.205 |
| C5 | 1.320 | -0.984 | -0.945 |
| N6 | 0.861 | -0.240 | -2.121 |
| C7 | 1.348 | 0.506 | -0.955 |
| C8 | 0.387 | 1.399 | -0.253 |
| C9 | 0.666 | 1.816 | 1.050 |
| C10 | -0.206 | 2.658 | 1.725 |
| C11 | -1.368 | 3.100 | 1.089 |
| C12 | -2.274 | 3.969 | 1.781 |
| N13 | -3.005 | 4.672 | 2.339 |
| C14 | -1.646 | 2.699 | -0.220 |
| C15 | -0.769 | 1.854 | -0.884 |
| H16 | -1.427 | -1.125 | -1.160 |
| H17 | -1.721 | -2.188 | 0.222 |
| H18 | -1.181 | -0.533 | 0.486 |
| H19 | 0.020 | -3.105 | -1.989 |
| H20 | 1.392 | -3.648 | -1.013 |
| H21 | -0.258 | -3.969 | -0.472 |
| H22 | 0.267 | -2.833 | 1.738 |
| H23 | 1.910 | -2.487 | 1.197 |
| H24 | 0.869 | -1.173 | 1.762 |
| H25 | 2.310 | -1.427 | -1.027 |
| H26 | 1.559 | -0.252 | -2.855 |
| H27 | 2.345 | 0.927 | -1.030 |
| H28 | 1.566 | 1.471 | 1.541 |
| H29 | 0.005 | 2.975 | 2.735 |
| H30 | -2.544 | 3.051 | -0.705 |
| H31 | -0.978 | 1.520 | -1.889 |

Bonds of each atom but hydrogen, with their lengths:
C1: C2 1.527, H16 1.088, H17 1.091, H18 1.087
C2: C1 1.527, C3 1.529, C4 1.528, C5 1.519
C3: C2 1.529, H19 1.091, H20 1.091, H21 1.091
C4: C2 1.528, H22 1.090, H23 1.092, H24 1.090
C5: C2 1.519, N6 1.465, C7 1.490, H25 1.088
N6: C5 1.465, C7 1.467, H26 1.013
C7: C5 1.490, N6 1.467, C8 1.488, H27 1.085
C8: C7 1.488, C9 1.396, C15 1.393
C9: C8 1.396, C10 1.387, H28 1.082
C10: C9 1.387, C11 1.396, H29 1.079
C11: C10 1.396, C12 1.433, C14 1.397
C12: C11 1.433, N13 1.158
N13: C12 1.158
C14: C11 1.397, C15 1.387, H30 1.080
C15: C8 1.393, C14 1.387, H31 1.079